Reaction enthalpies from bond strengths, calculated (isolated molecules, 298.15 K, bond dissociation enthalpies in kJ/mol, machine-learned potential, ±2 kJ/mol)

O=C1CC(CCO)C(=O)O1 + methane (C) → ethanol (CCO) + CC1CC(=O)OC1=O
Broken: C-C in O=C1CC(CCO)C(=O)O1 371.4, C-H in methane (C) 438.0
Formed: C-C in ethanol (CCO) 363.9, C-H in CC1CC(=O)OC1=O 429.4
ΔH = 809.4 - 793.3 = 16.1 kJ/mol

O=C1CC(F)C(=O)O1 + methane (C) → fluoromethane (CF) + O=C1CCC(=O)O1
Broken: F-C in O=C1CC(F)C(=O)O1 422.3, C-H in methane (C) 438.0
Formed: F-C in fluoromethane (CF) 461.5, C-H in O=C1CCC(=O)O1 396.0
ΔH = 860.3 - 857.5 = 2.8 kJ/mol